Conformers, calculated (isolated molecules, atoms numbered as in the SMILES, hydrogens last, from a machine-learned potential, ±0.4 kJ/mol)

**CC(C)(C/C=N/O)c1ccccc1/C=N/O**

| conformer | shape | energy above the lowest (kJ/mol) |
| --- | --- | --- |
| 1 | C1-C2-C4-C5 -175°; C2-C4-C5-N6 -113°; C5-N6-O7-H26 179°; C1-C2-C8-C9 -111°; C12-C13-C14-N15 -38° | 0.0 |
| 2 | C1-C2-C4-C5 176°; C2-C4-C5-N6 114°; C5-N6-O7-H26 -179°; C1-C2-C8-C9 127°; C12-C13-C14-N15 -33° | 1.4 |
| 3 | C1-C2-C4-C5 -63°; C2-C4-C5-N6 -112°; C5-N6-O7-H26 180°; C1-C2-C8-C9 -10°; C12-C13-C14-N15 34° | 5.3 |
| 4 | C1-C2-C4-C5 -52°; C2-C4-C5-N6 -112°; C5-N6-O7-H26 178°; C1-C2-C8-C9 128°; C12-C13-C14-N15 -34° | 5.5 |

**CC(C)(C/C=N\O)c1ccccc1/C=N/O**

| conformer | shape | energy above the lowest (kJ/mol) |
| --- | --- | --- |
| 1 | C1-C2-C4-C5 -174°; C2-C4-C5-N6 -106°; C5-N6-O7-H26 -178°; C1-C2-C8-C9 -110°; C12-C13-C14-N15 -40° | 0.0 |
| 2 | C1-C2-C4-C5 68°; C2-C4-C5-N6 97°; C5-N6-O7-H26 179°; C1-C2-C8-C9 6°; C12-C13-C14-N15 -25° | 0.5 |
| 3 | C1-C2-C4-C5 -67°; C2-C4-C5-N6 107°; C5-N6-O7-H26 179°; C1-C2-C8-C9 9°; C12-C13-C14-N15 -33° | 1.7 |
| 4 | C1-C2-C4-C5 67°; C2-C4-C5-N6 -159°; C5-N6-O7-H26 179°; C1-C2-C8-C9 7°; C12-C13-C14-N15 -35° | 1.7 |
| 5 | C1-C2-C4-C5 -71°; C2-C4-C5-N6 -110°; C5-N6-O7-H26 179°; C1-C2-C8-C9 7°; C12-C13-C14-N15 -36° | 2.7 |

**CC(C)(C/C=N\O)c1ccccc1/C=N\O**

| conformer | shape | energy above the lowest (kJ/mol) |
| --- | --- | --- |
| 1 | C1-C2-C4-C5 67°; C2-C4-C5-N6 -106°; C5-N6-O7-H26 -178°; C1-C2-C8-C9 -4°; C12-C13-C14-N15 -78° | 0.0 |
| 2 | C1-C2-C4-C5 180°; C2-C4-C5-N6 -114°; C5-N6-O7-H26 180°; C1-C2-C8-C9 120°; C12-C13-C14-N15 -71° | 3.2 |
| 3 | C1-C2-C4-C5 -174°; C2-C4-C5-N6 -108°; C5-N6-O7-H26 -179°; C1-C2-C8-C9 -117°; C12-C13-C14-N15 74° | 4.5 |

**CC(C)(C/C=N\O)c1noc(CO/C=N\O)n1**

| conformer | shape | energy above the lowest (kJ/mol) |
| --- | --- | --- |
| 1 | C1-C2-C4-C5 -180°; C2-C4-C5-N6 -101°; C5-N6-O7-H27 175°; C1-C2-C8-N9 -17°; O10-C11-C12-O13 -76°; hydrogen bond O7-H···N15 2.26 Å | 0.0 |
| 2 | C1-C2-C4-C5 64°; C2-C4-C5-N6 -102°; C5-N6-O7-H27 -179°; C1-C2-C8-N9 6°; O10-C11-C12-O13 -96° | 8.2 |
| 3 | C1-C2-C4-C5 176°; C2-C4-C5-N6 172°; C5-N6-O7-H27 -179°; C1-C2-C8-N9 123°; O10-C11-C12-O13 -88° | 8.9 |
| 4 | C1-C2-C4-C5 56°; C2-C4-C5-N6 -100°; C5-N6-O7-H27 -177°; C1-C2-C8-N9 -129°; O10-C11-C12-O13 -76° | 13.6 |
| 5 | C1-C2-C4-C5 -64°; C2-C4-C5-N6 101°; C5-N6-O7-H27 177°; C1-C2-C8-N9 -119°; O10-C11-C12-O13 136° | 13.6 |

**CC(C)(CC=O)Cc1c[nH]nn1**

| conformer | shape | energy above the lowest (kJ/mol) |
| --- | --- | --- |
| 1 | C1-C2-C4-C5 -179°; C2-C4-C5-O6 -101°; C1-C2-C7-C8 -60°; C2-C7-C8-C9 -89° | 0.0 |
| 2 | C1-C2-C4-C5 -179°; C2-C4-C5-O6 -100°; C1-C2-C7-C8 62°; C2-C7-C8-C9 -98° | 4.5 |
| 3 | C1-C2-C4-C5 179°; C2-C4-C5-O6 1°; C1-C2-C7-C8 -59°; C2-C7-C8-C9 -92° | 6.8 |
| 4 | C1-C2-C4-C5 -67°; C2-C4-C5-O6 102°; C1-C2-C7-C8 176°; C2-C7-C8-C9 -97° | 8.8 |
| 5 | C1-C2-C4-C5 58°; C2-C4-C5-O6 -116°; C1-C2-C7-C8 177°; C2-C7-C8-C9 -102° | 9.2 |

**CC(C)(CC=O)N1NC[C@H]2[C@H](COc3cnsc3)CCC[C@@H]21**

| conformer | shape | energy above the lowest (kJ/mol) |
| --- | --- | --- |
| 1 | C1-C2-C4-C5 180°; C2-C4-C5-O6 130°; C1-C2-N7-N8 -177°; C10-C11-C12-O13 62°; C11-C12-O13-C14 77°; C9 on C10 equatorial; C12 on C11 equatorial; N7 on C22 equatorial | 0.0 |
| 2 | C1-C2-C4-C5 61°; C2-C4-C5-O6 -109°; C1-C2-N7-N8 66°; C10-C11-C12-O13 178°; C11-C12-O13-C14 179°; C9 on C10 equatorial; C12 on C11 equatorial; N7 on C22 equatorial | 6.9 |
| 3 | C1-C2-C4-C5 173°; C2-C4-C5-O6 -85°; C1-C2-N7-N8 -178°; C10-C11-C12-O13 66°; C11-C12-O13-C14 -173°; C9 on C10 equatorial; C12 on C11 equatorial; N7 on C22 equatorial | 7.8 |
| 4 | C1-C2-C4-C5 59°; C2-C4-C5-O6 104°; C1-C2-N7-N8 67°; C10-C11-C12-O13 -56°; C11-C12-O13-C14 179°; C9 on C10 equatorial; C12 on C11 equatorial; N7 on C22 equatorial | 8.4 |
| 5 | C1-C2-C4-C5 55°; C2-C4-C5-O6 -85°; C1-C2-N7-N8 -55°; C10-C11-C12-O13 -57°; C11-C12-O13-C14 -179°; C9 on C10 equatorial; C12 on C11 equatorial; N7 on C22 equatorial | 9.4 |